Enthalpies of homolysis (calculated, isolated molecules, 298.15 K, some bonds left out, machine-learned potential, ±2 kJ/mol)

**CNc1ncccn1**

bond	radicals formed	enthalpy of homolysis (kJ/mol)
C-H	CNc1nc[c]cn1 + [H]	484.6
C-N	C[NH] + [c]1ncccn1	453.0
C-H	CNc1n[c]ccn1 + [H]	443.6
N-H	C[N]c1ncccn1 + [H]	423.0
C-H	[CH2]Nc1ncccn1 + [H]	384.7
C-N	[CH3] + [NH]c1ncccn1	359.4

**CNc1nccn1C(=O)Oc1nc(NN)cn1C=NO**

bond	radicals formed	enthalpy of homolysis (kJ/mol)
C-H	CNc1nc[c]n1C(=O)Oc1nc(NN)cn1C=NO + [H]	510.0
C-H	CNc1n[c]cn1C(=O)Oc1nc(NN)cn1C=NO + [H]	492.3
C-N	C[NH] + NNc1cn(C=NO)c(OC(=O)n2[c]ncc2)n1	473.1
C-H	CNc1nccn1C(=O)Oc1nc(NN)[c]n1C=NO + [H]	463.1
C-H	CNc1nccn1C(=O)Oc1nc(NN)cn1[C]=NO + [H]	452.7
C-H	[CH2]Nc1nccn1C(=O)Oc1nc(NN)cn1C=NO + [H]	389.3
N-H	C[N]c1nccn1C(=O)Oc1nc(NN)cn1C=NO + [H]	381.7
C-N	CNc1nccn1C(=O)Oc1n[c]cn1C=NO + [NH]N	380.4
O-H	CNc1nccn1C(=O)Oc1nc(NN)cn1C=N[O] + [H]	364.8
N-H	CNc1nccn1C(=O)Oc1nc(N[NH])cn1C=NO + [H]	341.7
N-H	CNc1nccn1C(=O)Oc1nc([N]N)cn1C=NO + [H]	316.3
C-N	CNC1=NC=C[N]1 + NNc1cn(C=NO)c(O[C]=O)n1	311.9
C-N	[CH3] + [NH]c1nccn1C(=O)Oc1nc(NN)cn1C=NO	309.5
C-N	CNc1nccn1C(=O)OC1=NC(NN)=C[N]1 + [CH]=NO	304.2
N-O	CNc1nccn1C(=O)Oc1nc(NN)cn1C=[N] + [OH]	267.8
N-N	CNc1nccn1C(=O)Oc1nc([NH])cn1C=NO + [NH2]	213.1

**CNc1nccnc1C(=O)O**

bond	radicals formed	enthalpy of homolysis (kJ/mol)
O-H	CNc1nccnc1C([O])=O + [H]	479.0
C-O	CNc1nccnc1[C]=O + [OH]	474.2
C-N	C[NH] + O=C(O)c1[c]nccn1	465.9
C-H	CNc1nc[c]nc1C(=O)O + [H]	464.3
C-H	CNc1n[c]cnc1C(=O)O + [H]	448.8
N-H	C[N]c1nccnc1C(=O)O + [H]	441.0
C-H	[CH2]Nc1nccnc1C(=O)O + [H]	383.8
C-N	[CH3] + [NH]c1nccnc1C(=O)O	366.6

**CNc1ncco1**

bond	radicals formed	enthalpy of homolysis (kJ/mol)
C-H	CNc1nc[c]o1 + [H]	509.2
C-H	CNc1n[c]co1 + [H]	496.3
C-N	C[NH] + [c]1ncco1	469.7
C-H	[CH2]Nc1ncco1 + [H]	391.9
N-H	C[N]c1ncco1 + [H]	363.8
C-N	[CH3] + [NH]c1ncco1	294.8

**CNc1ncn(C=O)n1**

bond	radicals formed	enthalpy of homolysis (kJ/mol)
C-H	CNc1n[c]n(C=O)n1 + [H]	499.3
C-N	C[NH] + O=Cn1cn[c]n1	473.8
C-H	CNc1ncn([C]=O)n1 + [H]	408.8
N-H	C[N]c1ncn(C=O)n1 + [H]	395.0
C-H	[CH2]Nc1ncn(C=O)n1 + [H]	388.4
C-N	CNC1=N[N]C=N1 + [CH]=O	334.3
C-N	[CH3] + [NH]c1ncn(C=O)n1	330.8

**CNc1ncn[nH]1**

bond	radicals formed	enthalpy of homolysis (kJ/mol)
C-H	CNc1n[c]n[nH]1 + [H]	494.2
C-N	C[NH] + [c]1ncn[nH]1	456.3
C-H	[CH2]Nc1ncn[nH]1 + [H]	388.1
N-H	CNC1=NC=N[N]1 + [H]	373.7
C-N	[CH3] + [NH]c1ncn[nH]1	298.9